Conformers of O=C(c1cccc(OC(F)(F)F)c1)c1nnsn1, calculated (gas phase, atoms numbered as in the SMILES, hydrogens last, ±0.4 kJ/mol):

conformer: shape | energy above the lowest (kJ/mol)
- 1: O1-C2-C3-C4 -10°; C6-C7-O8-C9 94°; C7-O8-C9-F10 60°; O1-C2-C14-N15 140° | 0.0
- 2: O1-C2-C3-C4 168°; C6-C7-O8-C9 176°; C7-O8-C9-F10 -178°; O1-C2-C14-N15 141° | 0.8
- 3: O1-C2-C3-C4 12°; C6-C7-O8-C9 -169°; C7-O8-C9-F10 55°; O1-C2-C14-N15 -145° | 1.5
- 4: O1-C2-C3-C4 167°; C6-C7-O8-C9 10°; C7-O8-C9-F10 56°; O1-C2-C14-N15 142° | 1.7
- 5: O1-C2-C3-C4 11°; C6-C7-O8-C9 8°; C7-O8-C9-F10 176°; O1-C2-C14-N15 -144° | 1.9